Vibrations of CC(C)c1ccc([C@@H]2CO2)s1, C9H12OS (computed, isolated molecules, harmonic)

Frequencies (harmonic, cm-1): 24, 45, 83, 127, 160, 201, 237, 265, 297, 316, 369, 448, 456, 561, 580, 606, 633, 725, 759, 824, 858, 894, 895, 902, 934, 972, 1002, 1021, 1064, 1100, 1140, 1142, 1169, 1175, 1179, 1236, 1243, 1278, 1326, 1342, 1387, 1404, 1423, 1434, 1492, 1496, 1506, 1512, 1523, 1544, 1600, 3032, 3033, 3039, 3105, 3111, 3111, 3121, 3123, 3137, 3205, 3212, 3228
Zero-point energy: 119.2 kcal/mol
Entropy at 298.15 K (vibrations below 60 cm^-1 counted as 60): 440.9 J/(mol K)
Rotational constants (GHz): 2.694, 0.494, 0.473